Calculated vibrations (isolated molecules, harmonic)

CS(=O)(=O)c1nccc2c3c(c(B(O)O)cc12)SCC3, C12H12BNO4S2:

Vibrational wavenumbers, cm⁻¹: 35, 38, 62, 88, 94, 102, 138, 157, 188, 214, 220, 236, 244, 281, 294, 309, 320, 340, 361, 402, 454, 472, 501, 512, 534, 542, 555, 576, 596, 618, 631, 636, 667, 706, 722, 739, 774, 796, 840, 849, 867, 919, 935, 952, 975, 978, 983, 1001, 1010, 1027, 1061, 1090, 1123, 1154, 1177, 1192, 1200, 1228, 1269, 1301, 1319, 1341, 1354, 1356, 1367, 1388, 1396, 1417, 1438, 1449, 1457, 1461, 1479, 1492, 1525, 1584, 1615, 1650, 3026, 3070, 3070, 3095, 3144, 3176, 3191, 3201, 3209, 3214, 3793, 3861
Zero-point energy: 619 kJ/mol
Entropy at 298.15 K (vibrations below 60 cm^-1 counted as 60): 569.3 J/(mol K)
Rotational constants (GHz): 0.470, 0.215, 0.153

CO[C@@](O)([SiH3])CC=O, C4H10O3Si:

Vibrational wavenumbers, cm⁻¹: 38, 92, 106, 128, 153, 208, 210, 262, 295, 371, 385, 492, 591, 625, 645, 668, 709, 866, 901, 918, 956, 960, 968, 1019, 1093, 1106, 1168, 1185, 1222, 1262, 1346, 1424, 1431, 1453, 1475, 1504, 1518, 1765, 2252, 2261, 2278, 2955, 3011, 3044, 3097, 3103, 3150, 3672
Zero-point energy: 361 kJ/mol
Entropy at 298.15 K (vibrations below 60 cm^-1 counted as 60): 417.2 J/(mol K)
Rotational constants (GHz): 2.471, 1.275, 1.061